Reaction energies, calculated (gas phase, 298.15 K, machine-learned potential, ±2 kJ/mol):

reaction: type | reaction enthalpy (kJ/mol) | ΔG (kJ/mol)
- C=CC(=O)CP(C)C + chlorine (ClCl) = C=CC(=O)C(Cl)P(C)C + hydrogen chloride (Cl): chlorination of a saturated carbon | -110 | -109
- C=CC(=O)CP(C)C + hydrogen chloride (Cl) = CP(C)CC(=O)CCCl: addition of hydrogen chloride to the C=C bond | -61 | -20
- C=CC(=O)CP(C)C + methane (C) = propene (C=CC) + CP(C)CC=O: exchange of groups with methane | 41 | 30
- C=CC(=O)CP(C)C + bromine (BrBr) = CP(C)CC(=O)C(Br)CBr: addition of bromine to the C=C bond | -111 | -64
- C=CC(=O)CS + methanol (CO) = C=CC(O)(CS)OC: addition of methanol to the carbonyl group | -44 | 13
- C=CC(=O)CS + hydrogen ([H][H]) = CCC(=O)CS: hydrogenation of the C=C bond | -129 | -93
- C=CC(=O)CS + water (O) = C=CC(O)(O)CS: hydration of the carbonyl group | -29 | 22
- C=CC(=O)CS + hydrogen cyanide (C#N) = C=CC(O)(C#N)CS: addition of hydrogen cyanide to the carbonyl group | -40 | 10
- C=CC(=O)CS(C)=O + hydrogen chloride (Cl) = CC(Cl)C(=O)CS(C)=O: addition of hydrogen chloride to the C=C bond | -64 | -20
- C=CC(=O)CS(C)=O + bromine (BrBr) = CS(=O)CC(=O)C(Br)CBr: addition of bromine to the C=C bond | -107 | -60
- C=CC(=O)CS(C)=O + water (O) = CS(=O)CC(=O)CCO: addition of water to the C=C bond | -49 | 2
- C=CC(=O)CS(C)=O + methane (C) = C=CC(C)=O + dimethyl sulfoxide (CS(C)=O): exchange of groups with methane | 8 | -4